**Calculated reaction enthalpies from bond strengths (isolated molecules, 298.15 K, bond dissociation enthalpies in kcal/mol, ±0.5 kcal/mol)**

CC(=O)Oc1ccc(C)cn1 + hydrogen peroxide (OO) -> peracetic acid (CC(=O)OO) + Cc1ccc(O)nc1; broken O-C in CC(=O)Oc1ccc(C)cn1 98.4, O-O in hydrogen peroxide (OO) 50.1; formed O-O in peracetic acid (CC(=O)OO) 45.8, C-O in Cc1ccc(O)nc1 114.7; ΔH 148.5 - 160.5 = -12.0 kcal/mol

CC(O)=Cc1ccncc1 + hydrogen bromide (Br) -> OC(Br)=Cc1ccncc1 + methane (C); broken C-C in CC(O)=Cc1ccncc1 102.8, Br-H in hydrogen bromide (Br) 87.2; formed C-Br in OC(Br)=Cc1ccncc1 78.2, C-H in methane (C) 104.7; ΔH 190.0 - 182.9 = 7.1 kcal/mol

CC(=O)NC=CCOO + hydrogen ([H][H]) -> O=CNC=CCOO + methane (C); broken C-C in CC(=O)NC=CCOO 89.9, H-H in hydrogen ([H][H]) 104.1; formed C-H in O=CNC=CCOO 95.0, C-H in methane (C) 104.7; ΔH 194.0 - 199.7 = -5.7 kcal/mol

O=CC1CCC(C(=O)O)CC1 + hydrogen bromide (Br) -> O=CC1CCC(Br)CC1 + formic acid (O=CO); broken C-C in O=CC1CCC(C(=O)O)CC1 91.9, Br-H in hydrogen bromide (Br) 87.2; formed C-Br in O=CC1CCC(Br)CC1 71.9, C-H in formic acid (O=CO) 98.4; ΔH 179.1 - 170.3 = 8.8 kcal/mol